Calculated enthalpies of isomers (isolated molecules, 298.15 K)

**C9H10ClNO3S (±0.7 kcal/mol)**

| isomer | relative enthalpy (kcal/mol) |
| --- | --- |
| CC(=O)CNS(=O)(=O)c1cccc(Cl)c1 | 12.9 |
| CC(=O)c1cccc(S(=O)(=O)NCCl)c1 | 11.2 |
| CC(=O)Nc1cccc(Cl)c1S(C)(=O)=O | 5.0 |
| CS(=O)(=O)CC(=O)Nc1cccc(Cl)c1 | 0.0 |

**C12H15N3O2 (±0.3 kcal/mol)**

| isomer | relative enthalpy (kcal/mol) |
| --- | --- |
| CCO/N=C\c1cccc2nc(N(C)C)oc12 | 1.7 |
| CCO/N=C/c1cccc2nc(N(C)C)oc12 | 0.0 |

**C17H20N4O2 (±0.3 kcal/mol)**

| isomer | relative enthalpy (kcal/mol) |
| --- | --- |
| CC(C)[C@H](O)[C@@H](CC(=O)c1ccccc1)/N=N/c1ccncn1 | 0.1 |
| CC(C)[C@H](O)[C@H](CC(=O)c1ccccc1)/N=N/c1ccncn1 | 0.0 |

**C6H6F3NO2S (±0.6 kcal/mol)**

| isomer | relative enthalpy (kcal/mol) |
| --- | --- |
| C=C[C@H](S/C=C\[N+](=O)[O-])C(F)(F)F | 111.3 |
| CSCc1conc1OC(F)(F)F | 62.7 |
| COc1[nH]cc(OC(F)(F)F)c1S | 44.9 |
| N#CCCOC(=S)COC(F)(F)F | 41.6 |
| N#CCCC(=S)OCOC(F)(F)F | 37.8 |
| CS(=O)(=O)c1ccc(C(F)(F)F)[nH]1 | 33.0 |
| N#CCCC(=O)SCOC(F)(F)F | 27.4 |
| CS[C@H]1C(=O)NC(=O)[C@@H]1C(F)(F)F | 0.0 |

**C4H5BO2S2 (±0.4 kcal/mol)**

| isomer | relative enthalpy (kcal/mol) |
| --- | --- |
| OB(O)c1csc(S)c1 | 1.5 |
| OB(O)c1ccc(S)s1 | 0.0 |

**C10H7ClN2O (±0.2 kcal/mol)**

| isomer | relative enthalpy (kcal/mol) |
| --- | --- |
| N#Cc1ccc(/C=N\C(=O)CCl)cc1 | 3.1 |
| N#Cc1ccc(/C=N/C(=O)CCl)cc1 | 0.0 |

**C3H8N2O (±0.16 kcal/mol)**

| isomer | relative enthalpy (kcal/mol) |
| --- | --- |
| NC[N@]1C[C@@H]1O | 1.6 |
| NC[N@]1C[C@H]1O | 0.0 |

**C11H15F5O (±0.3 kcal/mol)**

| isomer | relative enthalpy (kcal/mol) |
| --- | --- |
| FC(F)[C@]1(C(F)(F)F)C[C@@H]2CCCC[C@H]2CO1 | 6.2 |
| FC(F)[C@]1(C(F)(F)F)C[C@H]2CCCC[C@H]2CO1 | 6.0 |
| FC(F)[C@]1(C(F)(F)F)C[C@@H]2CCCC[C@@H]2CO1 | 5.6 |
| FC(F)[C@]1(C(F)(F)F)C[C@H]2CCCC[C@@H]2CO1 | 0.0 |